Computed reaction energies (gas phase, 298.15 K, from a machine-learned potential, ±3 kJ/mol)

reaction	type	heat of reaction (kJ/mol)	Gibbs energy of reaction (kJ/mol)
CC(=O)C1C=C(C2CC2)C1 + hydrogen chloride, Cl ⇌ CC(=O)C1CC(Cl)(C2CC2)C1	addition of hydrogen chloride to the C=C bond	-83	-35
CC(=O)C1C=C(F)C1 + water, O ⇌ CC(O)(O)C1C=C(F)C1	hydration of the carbonyl group	-32	19
CC(=O)CC1C=C(c2ccc(Cl)cc2)C1 + water, O ⇌ CC(O)(O)CC1C=C(c2ccc(Cl)cc2)C1	hydration of the carbonyl group	-19	33